Conformers, calculated (isolated molecules, atoms numbered as in the SMILES, hydrogens last, ±0.4 kJ/mol):

**c1ccc(C[C@]23CCCC[C@@]24CCC[C@H]4NCS3)cc1**

conformer: shape, ΔE (kJ/mol)
- 1: C3-C4-C5-C6 -87°; C4-C5-C6-C7 -46°, 0.0
- 2: C3-C4-C5-C6 88°; C4-C5-C6-C7 -63°, 1.3
- 3: C3-C4-C5-C6 88°; C4-C5-C6-C7 -60°, 2.8
- 4: C3-C4-C5-C6 -99°; C4-C5-C6-C7 -174°, 15.8

**c1ccc(C[C@]23CCCC[C@@]24CCC[C@@H]4NCS3)cc1**

- 1: C3-C4-C5-C6 75°; C4-C5-C6-C7 -69°, 0.0
- 2: C3-C4-C5-C6 -98°; C4-C5-C6-C7 -168°, 0.4
- 3: C3-C4-C5-C6 104°; C4-C5-C6-C7 -59°, 0.7

**c1ccc(C[C@]23CCCCC[C@H]2C[C@H]2CCCC[C@H]2N3)cc1**

- 1: C3-C4-C5-C6 -72°; C4-C5-C6-C7 -49°, 0.0
- 2: C3-C4-C5-C6 85°; C4-C5-C6-C7 56°, 0.4
- 3: C3-C4-C5-C6 80°; C4-C5-C6-C7 -70°, 1.1
- 4: C3-C4-C5-C6 -69°; C4-C5-C6-C7 -44°, 3.0

**c1ccc(C[C@]23CCCCC[C@H]2C[C@@H]2CCCC[C@@H]2N3)cc1**

- 1: C3-C4-C5-C6 -91°; C4-C5-C6-C7 -174°; C5 on C6 equatorial; C7 on C6 axial; C11 on C12 equatorial; C15 on C14 axial; C18 on C19 equatorial; C13 on C14 equatorial; N20 on C19 axial, 0.0
- 2: C3-C4-C5-C6 -88°; C4-C5-C6-C7 -54°; C5 on C6 axial; C7 on C6 equatorial; C11 on C12 axial; C15 on C14 equatorial; C18 on C19 axial; C13 on C14 axial; N20 on C19 equatorial, 6.4
- 3: C3-C4-C5-C6 86°; C4-C5-C6-C7 50°; C5 on C6 axial; C7 on C6 equatorial; C11 on C12 axial; C15 on C14 equatorial; C18 on C19 axial; C13 on C14 axial; N20 on C19 equatorial, 7.9
- 4: C3-C4-C5-C6 -93°; C4-C5-C6-C7 -178°, 14.1

**c1ccc(C[C@]23CCCCC[C@@H]2C[C@H]2CCCC[C@H]2N3)cc1**

- 1: C3-C4-C5-C6 -72°; C4-C5-C6-C7 -47°; C5 on C6 axial; C7 on C6 equatorial; C11 on C12 equatorial; C15 on C14 axial; C18 on C19 equatorial; C13 on C14 equatorial; N20 on C19 axial, 0.0
- 2: C3-C4-C5-C6 -77°; C4-C5-C6-C7 -55°; C5 on C6 axial; C7 on C6 equatorial; C11 on C12 equatorial; C15 on C14 axial; C18 on C19 equatorial; C13 on C14 equatorial; N20 on C19 axial, 6.8
- 3: C3-C4-C5-C6 95°; C4-C5-C6-C7 66°; C5 on C6 axial; C7 on C6 equatorial; C11 on C12 equatorial; C15 on C14 axial; C18 on C19 equatorial; C13 on C14 equatorial; N20 on C19 axial, 8.8
- 4: C3-C4-C5-C6 -72°; C4-C5-C6-C7 -54°, 14.0
- 5: C3-C4-C5-C6 -93°; C4-C5-C6-C7 -163°; C5 on C6 axial; C7 on C6 equatorial; C11 on C12 equatorial; C15 on C14 axial; C18 on C19 equatorial; C13 on C14 equatorial; N20 on C19 axial, 20.8

**c1ccc(C[C@]23CCSCCC[C@@H]2C3)nc1**

- 1: C3-C4-C5-C6 -79°; C4-C5-C6-C7 -57°, 0.0
- 2: C3-C4-C5-C6 100°; C4-C5-C6-C7 -71°, 12.5
- 3: C3-C4-C5-C6 -92°; C4-C5-C6-C7 48°, 13.9
- 4: C3-C4-C5-C6 -92°; C4-C5-C6-C7 -72°, 20.2